# Calculated isomers (gas phase, 298.15 K)

## C8H13NO2S (±0.2 kcal/mol)

isomer,relative enthalpy (kcal/mol)
NC(=O)[C@@H]1COC[C@@H]2CSC[C@H]21,1.1
NC(=O)[C@@H]1COC[C@H]2CSC[C@@H]21,0.8
NC(=O)[C@@H]1COC[C@H]2CSC[C@H]21,0.0
NC(=O)[C@@H]1COC[C@@H]2CSC[C@@H]21,2.4

## C11H14 (±0.5 kcal/mol)

isomer,relative enthalpy (kcal/mol)
C#C/C(=C\C1CCC1)C1CC1,58.1
C=C(C)/C(=C/C#CC)C1CC1,44.6
C=CCC1=C[C@@H]2C=CC[C@H]1C2,7.3
C#CC/C(=C\C(=C)C)C1CC1,52.9
C#CC/C(=C\C1CC1)C1CC1,62.8
C=C(C)C1=C[C@@H]2C=CC[C@H]1C2,0.0

## C18H23N (±0.3 kcal/mol)

isomer,relative enthalpy (kcal/mol)
C[C@@H]1CCC[C@@H]2N[C@@H](C#Cc3ccccc3)C[C@H]2C1,0.8
C[C@@H]1CCC[C@@H]2N[C@H](C#Cc3ccccc3)C[C@@H]2C1,1.0
C[C@@H]1CCC[C@@H]2N[C@H](C#Cc3ccccc3)C[C@H]2C1,2.4
C[C@@H]1CCC[C@@H]2N[C@@H](C#Cc3ccccc3)C[C@@H]2C1,0.0

## C6H10O5S (±0.5 kcal/mol)

isomer,relative enthalpy (kcal/mol)
CC(=O)[C@@H](O)C(=O)CS(C)(=O)=O,0.0
CO[C@@H]1C(=O)OC[C@H]1S(C)(=O)=O,6.0

## C8H13NO2 (±0.5 kcal/mol)

isomer,relative enthalpy (kcal/mol)
C=C(C)[C@@](O)(C#N)CCOC,30.6
C=CCCO/C=C\NC(C)=O,23.5
NC[C@@H]1C[C@H](C2CC2)OC1=O,10.8
C=C[C@@H](O)N/C=C\CC(C)=O,27.3
C=CCO[C@@H](C=C)NC(C)=O,25.5
C=C(C)CNC(=O)CC(C)=O,0.0
C=C(C)/C(CCC(=O)O)=N\C,7.8
C#CCCN(C)C(=O)CCO,37.2

## C8H14OSi (±0.2 kcal/mol)

isomer,relative enthalpy (kcal/mol)
C=CC[C@@H]1CC[C@H]([SiH3])C1=O,0.0
C=CC[C@@H]1CC[C@@H]([SiH3])C1=O,0.2